A relaxed molecule: calculated positions (Å); atoms in no particular order

C1: at (-0.764, 0.197, -3.009)
H2: at (-0.071, 0.930, -3.415)
H3: at (-1.553, -0.003, -3.733)
H4: at (0.278, -3.669, -2.604)
S5: at (-1.564, 0.947, -1.579)
C6: at (-0.440, -0.213, 3.189)
C7: at (1.819, 0.608, 2.888)
H8: at (2.860, 0.567, 3.172)
H9: at (-1.120, -0.876, 3.701)
H10: at (2.065, 2.122, 1.394)
O11: at (0.925, 1.803, -1.408)
C12: at (0.904, -0.221, 3.513)
H13: at (0.079, 3.374, 0.474)
C14: at (-0.458, 2.427, 0.450)
C15: at (-0.382, -3.235, -1.847)
H16: at (-1.526, 2.621, 0.547)
H17: at (0.653, -0.906, -1.829)
H18: at (0.551, -1.413, -3.526)
C19: at (-0.038, -1.081, -2.661)
F20: at (1.335, -1.062, 4.467)
C21: at (0.015, 1.516, 1.554)
H22: at (-1.925, 0.677, 1.929)
O23: at (-0.993, -2.057, -2.320)
H24: at (0.202, -3.038, -0.943)
H25: at (-1.174, -3.941, -1.617)
C26: at (-0.167, 1.782, -0.892)
C27: at (-0.877, 0.663, 2.201)
C28: at (1.364, 1.475, 1.903)

SMILES: COCCSC(=O)Cc1ccc(F)cc1